# Calculated reaction enthalpies from bond strengths (isolated molecules, 298.15 K, bond dissociation enthalpies in kJ/mol, from a machine-learned potential, ±2 kJ/mol)

CC(=O)ON=CP(C)C + C -> CCC(=O)ON=CP(C)C + [H][H]: ΔH 52.1 kJ/mol
  broken: C-H in CC(=O)ON=CP(C)C 412.0, C-H in C 438.0
  formed: C-C in CCC(=O)ON=CP(C)C 362.5, H-H in [H][H] 435.4